**Computed enthalpies of homolysis (isolated molecules, 298.15 K, ±1.8 kJ/mol)**

NCCCN=O:

| bond | radicals formed | enthalpy of homolysis (kJ/mol) |
| --- | --- | --- |
| N-H | [NH]CCCN=O + hydrogen atom, [H] | 416.2 |
| C-H | NC[CH]CN=O + hydrogen atom, [H] | 410.5 |
| C-H | N[CH]CCN=O + hydrogen atom, [H] | 384.1 |
| C-N | amino radical, [NH2] + [CH2]CCN=O | 359.1 |
| C-C | [CH2]N + [CH2]CN=O | 339.4 |
| C-H | NCC[CH]N=O + hydrogen atom, [H] | 291.2 |
| C-C | [CH2]CN + [CH2]N=O | 253.0 |
| C-N | [CH2]CCN + [N]=O | 168.6 |

OB(O)C1CCCO1:

| bond | radicals formed | enthalpy of homolysis (kJ/mol) |
| --- | --- | --- |
| B-O | hydroxyl radical, [OH] + O[B]C1CCCO1 | 630.5 |
| O-H | [O]B(O)C1CCCO1 + hydrogen atom, [H] | 471.7 |
| C-H | OB(O)C1C[CH]CO1 + hydrogen atom, [H] | 409.9 |
| C-B | O[B]O + [CH]1CCCO1 | 408.8 |
| C-H | OB(O)C1[CH]CCO1 + hydrogen atom, [H] | 406.1 |
| C-H | OB(O)C1CC[CH]O1 + hydrogen atom, [H] | 392.0 |
| C-H | OB(O)[C]1CCCO1 + hydrogen atom, [H] | 346.5 |

N=CC=CCF:

| bond | radicals formed | enthalpy of homolysis (kJ/mol) |
| --- | --- | --- |
| C-H | N=CC=[C]CF + hydrogen atom, [H] | 463.2 |
| C-H | N=C[C]=CCF + hydrogen atom, [H] | 447.0 |
| C-C | [CH]=N + [CH]=CCF | 434.2 |
| C-C | [CH]=CC=N + [CH2]F | 429.6 |
| C-H | N=[C]C=CCF + hydrogen atom, [H] | 404.5 |
| C-F | [CH2]C=CC=N + fluorine atom, [F] | 389.5 |
| N-H | [N]=CC=CCF + hydrogen atom, [H] | 381.4 |
| C-H | N=CC=C[CH]F + hydrogen atom, [H] | 337.7 |

CC=CO[N+](=O)[O-]:

| bond | radicals formed | enthalpy of homolysis (kJ/mol) |
| --- | --- | --- |
| C-H | C[C]=CO[N+](=O)[O-] + hydrogen atom, [H] | 464.3 |
| C-H | CC=[C]O[N+](=O)[O-] + hydrogen atom, [H] | 463.8 |
| C-C | methyl radical, [CH3] + [CH]=CO[N+](=O)[O-] | 440.2 |
| C-O | [CH]=CC + [O][N+](=O)[O-] | 389.6 |
| C-H | [CH2]C=CO[N+](=O)[O-] + hydrogen atom, [H] | 362.7 |
| N-O | CC=C[O] + O=[N+][O-] | 54.7 |

CC(O)(O)CCCO:

| bond | radicals formed | enthalpy of homolysis (kJ/mol) |
| --- | --- | --- |
| O-H | CC([O])(O)CCCO + hydrogen atom, [H] | 448.4 |
| O-H | CC(O)(O)CCC[O] + hydrogen atom, [H] | 442.1 |
| C-H | [CH2]C(O)(O)CCCO + hydrogen atom, [H] | 426.7 |
| C-O | C[C](O)CCCO + hydroxyl radical, [OH] | 421.1 |
| C-H | CC(O)(O)C[CH]CO + hydrogen atom, [H] | 412.3 |
| C-H | CC(O)(O)[CH]CCO + hydrogen atom, [H] | 409.5 |
| C-O | [CH2]CCC(C)(O)O + hydroxyl radical, [OH] | 398.3 |
| C-H | CC(O)(O)CC[CH]O + hydrogen atom, [H] | 396.8 |
| C-C | [CH2]C(C)(O)O + [CH2]CO | 386.9 |
| C-C | C[C](O)O + [CH2]CCO | 377.3 |
| C-C | methyl radical, [CH3] + OCCC[C](O)O | 372.6 |
| C-C | [CH2]CC(C)(O)O + [CH2]O | 365.0 |

CC(C)(C)Cl:

| bond | radicals formed | enthalpy of homolysis (kJ/mol) |
| --- | --- | --- |
| C-H | [CH2]C(C)(C)Cl + hydrogen atom, [H] | 425.3 |
| C-C | methyl radical, [CH3] + C[C](C)Cl | 367.5 |
| C-Cl | tert-butyl radical, C[C](C)C + chlorine atom, [Cl] | 357.3 |